# Calculated tautomers (isolated molecules, 298.15 K, from a machine-learned potential, ±2 kJ/mol)

tautomer A,tautomer B,ΔH (A to B) (kJ/mol),ΔG (A to B) (kJ/mol)
COC(=O)N1CC(S)C=C1O,COC(=O)N1CC(S)CC1=O,-57,-58
CC(C)c1cccc(C(=O)C=C(O)O)c1,CC(C)c1cccc(C(=O)CC(=O)O)c1,-18,-21
CC(C)c1cccc(C(O)=CC(=O)O)c1,CC(C)c1cccc(C(=O)CC(=O)O)c1,9,6
Nc1ccc(NC(=C(O)O)C(F)(F)F)cc1,Nc1ccc(NC(C(=O)O)C(F)(F)F)cc1,-69,-71
Nc1ccc(N=C(C(O)O)C(F)(F)F)cc1,Nc1ccc(NC(C(=O)O)C(F)(F)F)cc1,-98,-98
CC(O)=CC(N)CC1CC1,CC(=O)CC(N)CC1CC1,-32,-36
C=C(O)CC(N)CC1CC1,CC(=O)CC(N)CC1CC1,-42,-47
C=C(O)C(N)(O)Cc1ccc(C#N)cc1,CC(=O)C(N)(O)Cc1ccc(C#N)cc1,-47,-51
C=C(O)OC1CC1C1CCC1,CC(=O)OC1CC1C1CCC1,-105,-109
COC(=O)CC(O)=NC=[N+]([O-])O,COC(=O)CC(=O)NC[N+](=O)[O-],-87,-88
COC(O)=CC(O)=NC=[N+]([O-])O,COC(=O)CC(=O)NC[N+](=O)[O-],-122,-128
COC(O)=CC(=O)NC=[N+]([O-])O,COC(=O)CC(=O)NC[N+](=O)[O-],-84,-86
COC(=O)CC(O)=NC[N+](=O)[O-],COC(=O)CC(=O)NC[N+](=O)[O-],-58,-60
OC(=NC1CCC1)Nc1ccc(Cl)cc1,O=C(Nc1ccc(Cl)cc1)NC1CCC1,-66,-67
OC(=Nc1ccc(Cl)cc1)NC1CCC1,O=C(Nc1ccc(Cl)cc1)NC1CCC1,-51,-52